**Computed reaction thermochemistry (isolated molecules, 298.15 K, ±0.02 to 0.05 eV)**

{"reaction": "CN(CS(C)(=O)=O)C(=O)CC(F)(F)F + O -> CNCS(C)(=O)=O + O=C(O)CC(F)(F)F", "heat_of_reaction_ev": 0.270, "delta_g_ev": 0.163}
{"reaction": "CN(CS(C)(=O)=O)C(=O)CC(F)(F)F + C -> CCC(F)(F)F + CN(C=O)CS(C)(=O)=O", "heat_of_reaction_ev": 0.054, "delta_g_ev": -0.064}
{"reaction": "CC(=O)Oc1c[nH]c2cc(C(N)=O)ccc12 + C -> CC + NC(=O)c1ccc2c(OC=O)c[nH]c2c1", "heat_of_reaction_ev": 0.435, "delta_g_ev": 0.429}
{"reaction": "CC(=O)Oc1c[nH]c2cc(C(N)=O)ccc12 + O -> CC(=O)Oc1c[nH]c2cc(C(=O)O)ccc12 + N", "heat_of_reaction_ev": -0.010, "delta_g_ev": -0.005}
{"reaction": "CC(=O)OCC(O)CS(C)(=O)=O + C -> CCOC(C)=O + CS(=O)(=O)CCO", "heat_of_reaction_ev": 0.260, "delta_g_ev": 0.112}
{"reaction": "CC(=O)OCC(O)CS(C)(=O)=O + C -> CC + CS(=O)(=O)CC(O)COC=O", "heat_of_reaction_ev": 0.458, "delta_g_ev": 0.417}
{"reaction": "CC(=O)OC(N)(C#N)CC1CC1 + [H][H] -> CCCCC(N)(C#N)OC(C)=O", "heat_of_reaction_ev": -1.529, "delta_g_ev": -1.213}
{"reaction": "CC(=O)OC(N)(C#N)CC1CC1 + C -> CC + N#CC(N)(CC1CC1)OC=O", "heat_of_reaction_ev": 0.496, "delta_g_ev": 0.479}
{"reaction": "ON1CCC(C(F)(F)F)CC1 + C -> CC1CCN(O)CC1 + FC(F)F", "heat_of_reaction_ev": 0.404, "delta_g_ev": 0.328}
{"reaction": "ON1CCC(C(F)(F)F)CC1 + ClCl -> ON1CCC(C(F)(F)F)CC1Cl + Cl", "heat_of_reaction_ev": -1.318, "delta_g_ev": -1.293}
{"reaction": "c1ncc2c(n1)CCC2 + O[N+](=O)[O-] -> O=[N+]([O-])c1ncnc2c1CCC2 + O", "heat_of_reaction_ev": -1.211, "delta_g_ev": -1.152}
{"reaction": "c1ncc2c(n1)CCC2 + ClCl -> ClC1CCc2ncncc21 + Cl", "heat_of_reaction_ev": -1.289, "delta_g_ev": -1.268}
{"reaction": "CP(C)CC(O)C#N -> CP(C)CC(=O)C#N + [H][H]", "heat_of_reaction_ev": 0.829, "delta_g_ev": 0.421}
{"reaction": "CP(C)CC(O)C#N -> CP(C)C=CC#N + O", "heat_of_reaction_ev": 0.309, "delta_g_ev": -0.209}
{"reaction": "Fc1c(C(F)CCc2cnc(C(F)(F)F)cn2)n[nH]c1Br + ClCl -> Fc1c(C(F)CCc2cnc(C(F)(F)F)c(Cl)n2)n[nH]c1Br + Cl", "heat_of_reaction_ev": -1.240, "delta_g_ev": -1.194}
{"reaction": "Fc1c(C(F)CCc2cnc(C(F)(F)F)cn2)n[nH]c1Br + Cl -> Fc1c(C(F)CCc2cnc(C(F)(F)F)cn2)n[nH]c1Cl + Br", "heat_of_reaction_ev": 0.053, "delta_g_ev": 0.049}
{"reaction": "CCCSCF + ClCl -> CCC(Cl)SCF + Cl", "heat_of_reaction_ev": -1.295, "delta_g_ev": -1.276}
{"reaction": "CCCSCF + C -> CC + CCSCF", "heat_of_reaction_ev": 0.124, "delta_g_ev": 0.076}
{"reaction": "COCC#CCC#N + [H][H] -> COCC=CCC#N", "heat_of_reaction_ev": -1.949, "delta_g_ev": -1.540}
{"reaction": "COCC#CCC#N + C -> C#CCC#N + CCOC", "heat_of_reaction_ev": 0.163, "delta_g_ev": 0.101}
{"reaction": "CSc1cccc(NCC(C)(C)C)c1 + OO -> CS(=O)c1cccc(NCC(C)(C)C)c1 + O", "heat_of_reaction_ev": -2.237, "delta_g_ev": -2.177}
{"reaction": "CSc1cccc(NCC(C)(C)C)c1 + C -> CC + CSc1cccc(NCC(C)C)c1", "heat_of_reaction_ev": 0.198, "delta_g_ev": 0.143}
{"reaction": "CC(C)c1conn1 + ClCl -> CC(C)c1nnoc1Cl + Cl", "heat_of_reaction_ev": -1.087, "delta_g_ev": -1.064}
{"reaction": "CC(C)c1conn1 + ClCl -> CC(C)(Cl)c1conn1 + Cl", "heat_of_reaction_ev": -1.353, "delta_g_ev": -1.308}